Enthalpies of isomers (computed, isolated molecules, 298.15 K, from a machine-learned potential, ±0.2 kcal/mol):

**C11H10FNO**

{"isomer": "N#CCC/C(O)=C/c1ccc(F)cc1", "enthalpy_above_the_lowest_of_these_kcal_per_mol": 0.0}
{"isomer": "N#CCC/C(O)=C\\c1ccc(F)cc1", "enthalpy_above_the_lowest_of_these_kcal_per_mol": 1.6}

**C6H13BClNO4S**

{"isomer": "NS(=O)(=O)[C@@H]1[C@@H](Cl)CCC[C@H]1B(O)O", "enthalpy_above_the_lowest_of_these_kcal_per_mol": 1.4}
{"isomer": "NS(=O)(=O)[C@H]1[C@@H](B(O)O)CCC[C@@H]1Cl", "enthalpy_above_the_lowest_of_these_kcal_per_mol": 0.3}
{"isomer": "NS(=O)(=O)[C@@H]1[C@@H](B(O)O)CCC[C@@H]1Cl", "enthalpy_above_the_lowest_of_these_kcal_per_mol": 0.0}
{"isomer": "NS(=O)(=O)[C@@H]1[C@H](Cl)CCC[C@@H]1B(O)O", "enthalpy_above_the_lowest_of_these_kcal_per_mol": 0.7}